Reaction thermochemistry (calculated, gas phase, 298.15 K, ±0.5 to 1.2 kcal/mol):

reaction,type,heat of reaction (kcal/mol),ΔG (kcal/mol)
C#CCOC(=O)C(N)C(C)=O + CO (methanol) = C#CCOC(=O)C(N)C(C)(O)OC,addition of methanol to the carbonyl group,-12.1,1.7
C#CCOC(=O)C(N)C(C)=O + [H][H] (hydrogen) = C=CCOC(=O)C(N)C(C)=O,hydrogenation of the C#C bond to C=C,-43.1,-34.3
C#CCOC(=O)C(N)C(C)=O + O (water) = C#CCOC(=O)C(N)C(C)(O)O,hydration of the carbonyl group,-9.0,3.2
C#CCOC(=O)C(N)C(C)=O + C (methane) = C#CCOC=O + CC(=O)C(C)N,exchange of groups with methane,8.0,4.9
OC(c1ccccc1)c1nnno1 + O[N+](=O)[O-] (nitric acid) = O=[N+]([O-])c1ccccc1C(O)c1nnno1 + O (water),nitration of the aromatic ring with nitric acid,-27.8,-25.3
OC(c1ccccc1)c1nnno1 + ClCl (chlorine) = OC(c1nnno1)c1ccccc1Cl + Cl (hydrogen chloride),chlorination of the aromatic ring,-28.8,-27.9
OC(c1ccccc1)c1nnno1 + C (methane) = Cc1ccccc1 (toluene) + OCc1nnno1,exchange of groups with methane,4.6,1.4
OC(c1ccccc1)c1nnno1 + ClCl (chlorine) = OC(Cl)(c1ccccc1)c1nnno1 + Cl (hydrogen chloride),chlorination of a saturated carbon,-29.3,-28.1
C#CC1CCN(c2ccccc2)C1 + C (methane) = C#C (acetylene) + CC1CCN(c2ccccc2)C1,exchange of groups with methane,6.1,6.1
C#CC1CCN(c2ccccc2)C1 + O[N+](=O)[O-] (nitric acid) = C#CC1CCN(c2ccccc2[N+](=O)[O-])C1 + O (water),nitration of the aromatic ring with nitric acid,-26.3,-23.9
C#CC1CCN(c2ccccc2)C1 + ClCl (chlorine) = C#CC1CCN(c2ccccc2)C1Cl + Cl (hydrogen chloride),chlorination of a saturated carbon,-35.0,-34.2
C#CC1CCN(c2ccccc2)C1 + ClCl (chlorine) = C#CC1CCN(c2ccccc2Cl)C1 + Cl (hydrogen chloride),chlorination of the aromatic ring,-25.9,-25.0
CC(C=O)Oc1ccccc1 + NO (hydroxylamine) = CC(C=NO)Oc1ccccc1 + O (water),oxime formation,-13.6,-11.9
CC(C=O)Oc1ccccc1 + C#N (hydrogen cyanide) = CC(Oc1ccccc1)C(O)C#N,addition of hydrogen cyanide to the carbonyl group,-15.1,-3.6
CC(C=O)Oc1ccccc1 + O (water) = CC(Oc1ccccc1)C(O)O,hydration of the carbonyl group,-8.6,3.4
CC(C=O)Oc1ccccc1 + ClCl (chlorine) = CC(C=O)Oc1ccccc1Cl + Cl (hydrogen chloride),chlorination of the aromatic ring,-27.6,-27.1
CN(C)CNS(=O)(=O)c1cccc(C(N)=O)c1 + O[N+](=O)[O-] (nitric acid) = CN(C)CNS(=O)(=O)c1ccc([N+](=O)[O-])c(C(N)=O)c1 + O (water),nitration of the aromatic ring with nitric acid,-22.2,-20.7
CN(C)CNS(=O)(=O)c1cccc(C(N)=O)c1 + ClCl (chlorine) = CN(C)CNS(=O)(=O)c1cc(C(N)=O)ccc1Cl + Cl (hydrogen chloride),chlorination of the aromatic ring,-25.5,-24.8
CN(C)CNS(=O)(=O)c1cccc(C(N)=O)c1 + O (water) = CN(C)CNS(=O)(=O)c1cccc(C(=O)O)c1 + N (ammonia),hydrolysis of the C(=O)-N bond,1.5,1.6
CN(C)CNS(=O)(=O)c1cccc(C(N)=O)c1 + C (methane) = Cc1cccc(S(=O)(=O)NCN(C)C)c1 + NC=O (formamide),exchange of groups with methane,8.6,5.2
CC(C)COC(=N)Cc1cccs1 + ClCl (chlorine) = CC(C)COC(=N)C(Cl)c1cccs1 + Cl (hydrogen chloride),chlorination of a saturated carbon,-26.5,-25.5
CC(C)COC(=N)Cc1cccs1 + O[N+](=O)[O-] (nitric acid) = CC(C)COC(=N)Cc1cc([N+](=O)[O-])cs1 + O (water),nitration of the aromatic ring with nitric acid,-28.1,-26.1
CC(C)COC(=N)Cc1cccs1 + C (methane) = CC(C)C (isobutane) + COC(=N)Cc1cccs1,exchange of groups with methane,5.5,3.8
CC(C)COC(=N)Cc1cccs1 + C (methane) = CC(=N)OCC(C)C + Cc1cccs1 (2-methylthiophene),exchange of groups with methane,2.5,-0.7
O=[N+]([O-])c1cccc(F)c1 + O[N+](=O)[O-] (nitric acid) = O=[N+]([O-])c1ccc([N+](=O)[O-])c(F)c1 + O (water),nitration of the aromatic ring with nitric acid,-20.5,-19.2
O=[N+]([O-])c1cccc(F)c1 + 3 [H][H] (hydrogen) = Nc1cccc(F)c1 + 2 O (water),reduction of the nitro group with hydrogen,-111.1,-107.8
O=[N+]([O-])c1cccc(F)c1 + ClCl (chlorine) = O=[N+]([O-])c1cc(F)ccc1Cl + Cl (hydrogen chloride),chlorination of the aromatic ring,-21.3,-20.9
O=[N+]([O-])c1cccc(F)c1 + ClCl (chlorine) = O=[N+]([O-])c1ccc(Cl)c(F)c1 + Cl (hydrogen chloride),chlorination of the aromatic ring,-25.9,-25.5
COC(=O)C=CC(F)(F)F + ClCl (chlorine) = O=C(C=CC(F)(F)F)OCCl + Cl (hydrogen chloride),chlorination of a saturated carbon,-25.9,-25.5
COC(=O)C=CC(F)(F)F + Br (hydrogen bromide) = COC(=O)C(Br)CC(F)(F)F,addition of hydrogen bromide to the C=C bond,-15.5,-4.4
COC(=O)C=CC(F)(F)F + Br (hydrogen bromide) = COC(=O)CC(Br)C(F)(F)F,addition of hydrogen bromide to the C=C bond,-15.5,-4.5
COC(=O)C=CC(F)(F)F + O (water) = COC(=O)CC(O)C(F)(F)F,addition of water to the C=C bond,-13.1,-1.4
CC(C)CC(N)CC(F)(F)F + C (methane) = CCC (propane) + CCC(N)CC(F)(F)F,exchange of groups with methane,3.6,1.4
CC(C)CC(N)CC(F)(F)F + ClCl (chlorine) = CC(C)CC(N)(Cl)CC(F)(F)F + Cl (hydrogen chloride),chlorination of a saturated carbon,-31.4,-30.3
CC(C)CC(N)CC(F)(F)F + ClCl (chlorine) = CC(C)C(Cl)C(N)CC(F)(F)F + Cl (hydrogen chloride),chlorination of a saturated carbon,-30.1,-29.4
CC(C)CC(N)CC(F)(F)F + C (methane) = CCC(C)C + NCCC(F)(F)F,exchange of groups with methane,5.3,2.4
O=CC1CC(=O)N1 + C (methane) = C=O (formaldehyde) + CC1CC(=O)N1,exchange of groups with methane,7.5,6.5
O=CC1CC(=O)N1 + OO (hydrogen peroxide) = O=C1CC(C(=O)O)N1 + O (water),oxidation of the C(=O)-H group with hydrogen peroxide,-88.1,-86.5
O=CC1CC(=O)N1 + ClCl (chlorine) = O=CC1NC(=O)C1Cl + Cl (hydrogen chloride),chlorination of a saturated carbon,-25.0,-24.2
O=CC1CC(=O)N1 + ClCl (chlorine) = O=CC1(Cl)CC(=O)N1 + Cl (hydrogen chloride),chlorination of a saturated carbon,-30.2,-29.4
O=Cc1cccc(N(C=NO)c2cncc([N+](=O)[O-])n2)c1 + ClCl (chlorine) = O=Cc1cccc(N(C=NO)c2cnc(Cl)c([N+](=O)[O-])n2)c1 + Cl (hydrogen chloride),chlorination of the aromatic ring,-24.0,-23.5
O=Cc1cccc(N(C=NO)c2cncc([N+](=O)[O-])n2)c1 + ClCl (chlorine) = O=Cc1cccc(N(C=NO)c2cncc([N+](=O)[O-])n2)c1Cl + Cl (hydrogen chloride),chlorination of the aromatic ring,-26.8,-26.0
O=Cc1cccc(N(C=NO)c2cncc([N+](=O)[O-])n2)c1 + O[N+](=O)[O-] (nitric acid) = O=Cc1cc(N(C=NO)c2cncc([N+](=O)[O-])n2)cc([N+](=O)[O-])c1 + O (water),nitration of the aromatic ring with nitric acid,-27.3,-25.5
O=Cc1cccc(N(C=NO)c2cncc([N+](=O)[O-])n2)c1 + O[N+](=O)[O-] (nitric acid) = O=Cc1cccc(N(C=NO)c2cncc([N+](=O)[O-])n2)c1[N+](=O)[O-] + O (water),nitration of the aromatic ring with nitric acid,-21.8,-19.9
c1nc2cnnnc2s1 + O[N+](=O)[O-] (nitric acid) = O=[N+]([O-])c1nnnc2scnc12 + O (water),nitration of the aromatic ring with nitric acid,-19.6,-18.6
c1nc2cnnnc2s1 + ClCl (chlorine) = Clc1nnnc2scnc12 + Cl (hydrogen chloride),chlorination of the aromatic ring,-28.0,-27.6
c1nc2cnnnc2s1 + O[N+](=O)[O-] (nitric acid) = O=[N+]([O-])c1nc2cnnnc2s1 + O (water),nitration of the aromatic ring with nitric acid,-20.2,-19.0
c1nc2cnnnc2s1 + ClCl (chlorine) = Clc1nc2cnnnc2s1 + Cl (hydrogen chloride),chlorination of the aromatic ring,-26.9,-26.5